A distorted molecule, calculated positions (Å) and forces (eV/Å, ±0.009). Atoms in the order of the SMILES, hydrogens last

**C=CCCC(=O)/N=C\c1ccc([N+](=O)[O-])cc1**

Energy above the relaxed shape: 0.549 eV

C1: at (-2.396, 0.818, 1.933); force (0.022, -0.019, 0.019)
C2: at (-1.849, -0.396, 1.969); force (-0.020, 0.016, -0.008)
C3: at (-0.882, -0.862, 3.014); force (0.017, -0.020, -0.020)
C4: at (0.497, -1.159, 2.432); force (-0.010, -0.001, 0.042)
C5: at (1.276, 0.100, 2.116); force (0.011, -0.060, -0.026)
O6: at (0.998, 1.194, 2.548); force (-0.009, 0.053, 0.022)
N7: at (2.452, -0.138, 1.397); force (-0.010, 0.012, -0.019)
C8: at (2.572, -0.138, 0.133); force (0.006, 0.007, 0.078)
C9: at (1.547, 0.110, -0.902); force (0.258, -0.144, -0.050)
C10: at (1.816, -0.378, -2.186); force (3.201, -1.723, -0.632)
C11: at (0.897, -0.227, -3.212); force (0.225, -0.149, -0.112)
C12: at (-0.288, 0.434, -2.935); force (-0.048, 0.052, 0.071)
N13: at (-1.270, 0.605, -4.016); force (0.011, -0.006, -0.008)
O14: at (-0.976, 0.167, -5.118); force (-0.007, 0.003, 0.009)
O15: at (-2.317, 1.173, -3.744); force (0.019, -0.009, 0.004)
C16: at (-0.578, 0.949, -1.681); force (-0.051, 0.008, -0.026)
C17: at (0.348, 0.786, -0.661); force (-0.017, 0.006, -0.035)
H18: at (-2.156, 1.560, 2.683); force (0.002, 0.000, -0.001)
H19: at (-3.093, 1.097, 1.155); force (-0.013, 0.004, -0.015)
H20: at (-2.100, -1.113, 1.193); force (0.002, 0.003, 0.002)
H21: at (-0.787, -0.109, 3.794); force (0.000, 0.011, 0.010)
H22: at (-1.263, -1.776, 3.474); force (0.003, 0.007, -0.001)
H23: at (1.105, -1.733, 3.135); force (-0.008, 0.007, -0.009)
H24: at (0.427, -1.765, 1.525); force (0.006, -0.007, -0.017)
H25: at (3.557, -0.385, -0.257); force (-0.008, 0.001, -0.020)
H26: at (2.938, -0.989, -2.414); force (-3.604, 1.961, 0.739)
H27: at (1.083, -0.604, -4.205); force (-0.015, 0.009, 0.001)
H28: at (-1.509, 1.469, -1.516); force (0.030, -0.014, -0.004)
H29: at (0.135, 1.207, 0.309); force (0.011, -0.009, 0.005)